Vibrations of CP(C)CCOC(F)(F)F, C5H10F3OP (calculated, gas phase, harmonic)

Harmonic vibrations (cm^-1): 23, 38, 65, 129, 174, 188, 200, 216, 232, 261, 309, 437, 441, 446, 595, 626, 662, 687, 708, 728, 775, 835, 873, 905, 939, 971, 999, 1034, 1110, 1192, 1212, 1248, 1278, 1310, 1318, 1326, 1340, 1440, 1449, 1468, 1469, 1478, 1484, 1526, 3024, 3027, 3030, 3058, 3087, 3112, 3113, 3116, 3128, 3148
Zero-point energy: 95.8 kcal/mol
Entropy at 298.15 K (vibrations below 60 cm^-1 counted as 60): 451.6 J/(mol K)
Rotational constants (GHz): 2.477, 0.518, 0.482